Distorted molecules: calculated positions (Å) and forces (kcal/mol/Å, ±0.2); atoms in the order of the SMILES, hydrogens last

C=C(/C=C/[SiH3])S(C)(=O)=O

Energy above the relaxed shape: 253.1 kcal/mol

atom x y z Fx Fy Fz
C1 1.894 1.486 -1.268 -441.8 -70.9 -54.5
C2 0.825 0.803 -0.348 158.1 47.1 -36.7
C3 -0.344 0.549 -0.880 -161.2 -90.7 211.4
C4 -1.584 0.018 0.024 16.2 69.7 -343.3
Si5 -3.178 -0.142 -0.930 103.6 -145.2 -3.8
S6 1.446 0.238 1.429 11.2 -16.0 -230.4
C7 1.439 -1.547 1.161 -232.7 51.9 188.4
O8 0.339 0.630 2.124 -69.0 33.8 118.5
O9 2.764 0.741 1.276 30.8 1.9 56.5
H10 2.476 1.394 -0.723 439.2 -25.3 318.4
H11 1.680 1.701 -2.144 -31.4 49.7 -177.1
H12 -0.608 0.672 -1.773 -35.6 30.2 -170.2
H13 -1.265 -0.036 0.860 66.1 -23.1 252.8
H14 -4.085 0.532 -0.409 -119.7 97.2 64.3
H15 -3.219 -0.066 -2.363 12.7 7.0 -17.0
H16 -3.595 -1.632 -0.549 4.8 28.6 -14.3
H17 1.699 -1.834 2.221 -13.5 -9.1 -18.5
H18 0.295 -1.866 0.922 75.9 14.5 2.4
H19 2.209 -1.683 0.702 186.3 -51.4 -147.0

C=CCC[C@](O)(OC)B(O)O

Energy above the relaxed shape: 147.3 kcal/mol

atom x y z Fx Fy Fz
C1 2.475 -0.969 1.606 25.7 -342.9 285.5
C2 2.353 -0.061 0.917 -9.0 344.9 -335.4
C3 1.470 1.144 0.925 -217.1 -202.7 3.1
C4 0.378 1.411 -0.261 186.8 -133.5 -65.1
C5 -0.432 0.201 -0.612 -45.2 -42.0 8.7
O6 0.214 -0.939 -1.160 30.3 16.7 -8.7
O7 -1.345 0.727 -1.582 -42.9 -16.4 2.9
C8 -2.407 -0.218 -2.063 184.2 -111.6 119.9
B9 -1.136 -0.525 0.704 -104.5 214.8 -73.5
O10 -0.819 -1.519 1.348 -14.6 -95.6 110.4
O11 -2.219 0.239 1.184 4.8 -7.7 -3.3
H12 3.173 -1.835 1.445 -18.0 25.2 3.3
H13 1.817 -1.059 2.546 25.4 0.2 -29.5
H14 2.958 0.018 -0.116 -18.7 -9.8 49.3
H15 1.753 1.959 1.207 102.3 208.9 61.7
H16 0.590 0.991 1.906 55.8 0.7 -50.9
H17 1.163 1.433 -1.312 -50.2 14.2 58.4
H18 -0.137 2.246 -0.198 -52.6 88.1 12.1
H19 0.887 -0.639 -1.795 -5.6 -3.9 3.1
H20 -2.950 0.198 -2.673 -126.3 118.5 -138.2
H21 -3.030 -0.656 -1.266 16.5 0.4 -2.5
H22 -1.806 -0.964 -2.700 -27.8 9.4 32.1
H23 -0.158 -1.821 0.828 91.4 -63.6 -46.4
H24 -2.473 0.993 0.633 9.1 -12.1 3.2